Conformers (computed, isolated molecules, atoms numbered as in the SMILES, hydrogens last, machine-learned potential, ±0.1 kcal/mol):

**C[C@@]12CCO[C@@H]1C[C@H](Cc1ccccc1)S[C@H]2[N+](=O)[O-]**

| conformer | shape | energy above the lowest (kcal/mol) |
| --- | --- | --- |
| 1 | C7-C8-C9-C10 67°; C8-C9-C10-C11 73°; S16-C17-N18-O19 -109°; C1 on C2 equatorial; C3 on C2 axial; O5 on C6 equatorial; C9 on C8 equatorial; N18 on C17 axial | 0.00 |
| 2 | C7-C8-C9-C10 178°; C8-C9-C10-C11 107°; S16-C17-N18-O19 72°; C1 on C2 equatorial; C3 on C2 axial; O5 on C6 equatorial; C9 on C8 equatorial; N18 on C17 axial | 0.45 |
| 3 | C7-C8-C9-C10 -58°; C8-C9-C10-C11 88°; S16-C17-N18-O19 -107°; C1 on C2 equatorial; C3 on C2 axial; O5 on C6 equatorial; C9 on C8 equatorial; N18 on C17 axial | 0.55 |

**C[C@@]12CCO[C@H]1C[C@@H](Cc1ccccc1)S[C@@H]2[N+](=O)[O-]**

| conformer | shape | energy above the lowest (kcal/mol) |
| --- | --- | --- |
| 1 | C7-C8-C9-C10 -62°; C8-C9-C10-C11 105°; S16-C17-N18-O19 133°; C1 on C2 axial; C3 on C2 equatorial; O5 on C6 equatorial; C9 on C8 equatorial; N18 on C17 axial | 0.00 |
| 2 | C7-C8-C9-C10 -178°; C8-C9-C10-C11 69°; S16-C17-N18-O19 132°; C1 on C2 axial; C3 on C2 equatorial; O5 on C6 equatorial; C9 on C8 equatorial; N18 on C17 axial | 0.53 |
| 3 | C7-C8-C9-C10 55°; C8-C9-C10-C11 90°; S16-C17-N18-O19 133°; C1 on C2 axial; C3 on C2 equatorial; O5 on C6 equatorial; C9 on C8 equatorial; N18 on C17 axial | 0.69 |

**C[C@@]12CCO[C@H]1C[C@@H](S(C)(=O)=O)[C@@H](Cl)[C@@H]2N**

| conformer | shape | energy above the lowest (kcal/mol) |
| --- | --- | --- |
| 1 | C7-C8-S9-C10 51°; C13-C15-N16-H33 59°; C1 on C2 axial; C3 on C2 equatorial; O5 on C6 equatorial; S9 on C8 equatorial; Cl14 on C13 axial; N16 on C15 axial | 0.00 |
| 2 | C7-C8-S9-C10 -75°; C13-C15-N16-H33 60°; C1 on C2 axial; C3 on C2 equatorial; O5 on C6 equatorial; S9 on C8 equatorial; Cl14 on C13 axial; N16 on C15 axial | 1.67 |
| 3 | C7-C8-S9-C10 171°; C13-C15-N16-H33 66°; C1 on C2 axial; C3 on C2 equatorial; O5 on C6 equatorial; S9 on C8 equatorial; Cl14 on C13 axial; N16 on C15 axial | 2.59 |
| 4 | C7-C8-S9-C10 -74°; C13-C15-N16-H33 -60°; C1 on C2 axial; C3 on C2 equatorial; O5 on C6 equatorial; S9 on C8 equatorial; Cl14 on C13 axial; N16 on C15 axial | 3.19 |
| 5 | C7-C8-S9-C10 170°; C13-C15-N16-H33 -59°; C1 on C2 axial; C3 on C2 equatorial; O5 on C6 equatorial; S9 on C8 equatorial; Cl14 on C13 axial; N16 on C15 axial | 3.53 |

**C[C@@]12CCO[C@H]1C[C@@H](S(C)(=O)=O)[C@@H](Cl)[C@H]2N**

| conformer | shape | energy above the lowest (kcal/mol) |
| --- | --- | --- |
| 1 | C7-C8-S9-C10 51°; C13-C15-N16-H33 56°; C1 on C2 axial; C3 on C2 equatorial; O5 on C6 equatorial; S9 on C8 equatorial; Cl14 on C13 axial; N16 on C15 equatorial | 0.00 |
| 2 | C7-C8-S9-C10 51°; C13-C15-N16-H33 -175°; C1 on C2 axial; C3 on C2 equatorial; O5 on C6 equatorial; S9 on C8 equatorial; Cl14 on C13 axial; N16 on C15 equatorial | 0.80 |
| 3 | C7-C8-S9-C10 -74°; C13-C15-N16-H33 -63°; C1 on C2 axial; C3 on C2 equatorial; O5 on C6 equatorial; S9 on C8 equatorial; Cl14 on C13 axial; N16 on C15 equatorial | 1.90 |
| 4 | C7-C8-S9-C10 171°; C13-C15-N16-H33 -62°; C1 on C2 axial; C3 on C2 equatorial; O5 on C6 equatorial; S9 on C8 equatorial; Cl14 on C13 axial; N16 on C15 equatorial | 2.45 |
| 5 | C7-C8-S9-C10 51°; C13-C15-N16-H33 -52°; C1 on C2 axial; C3 on C2 equatorial; O5 on C6 equatorial; S9 on C8 equatorial; Cl14 on C13 axial; N16 on C15 equatorial | 2.49 |

**C[C@@]12CCOC[C@@H]1CC[C@@](Br)(Oc1cnno1)[C@@H]2C#N**

| conformer | shape | energy above the lowest (kcal/mol) |
| --- | --- | --- |
| 1 | C9-C10-O12-C13 -47°; C10-O12-C13-C14 -83° | 0.00 |
| 2 | C9-C10-O12-C13 -179°; C10-O12-C13-C14 16° | 0.09 |
| 3 | C9-C10-O12-C13 175°; C10-O12-C13-C14 86° | 0.33 |
| 4 | C9-C10-O12-C13 177°; C10-O12-C13-C14 20° | 0.94 |
| 5 | C9-C10-O12-C13 -51°; C10-O12-C13-C14 -89° | 1.17 |

**C[C@@]12CCOC[C@@H]1CC[C@@](Br)(Oc1cnno1)[C@H]2C#N**

| conformer | shape | energy above the lowest (kcal/mol) |
| --- | --- | --- |
| 1 | C9-C10-O12-C13 -173°; C10-O12-C13-C14 155°; C1 on C2 axial; C18 on C2 equatorial; C8 on C7 axial; C1 on C2 equatorial; C3 on C2 axial; C6 on C7 equatorial; Br11 on C10 axial; O12 on C10 equatorial; C19 on C18 axial | 0.00 |
| 2 | C9-C10-O12-C13 176°; C10-O12-C13-C14 14°; C1 on C2 axial; C18 on C2 equatorial; C8 on C7 axial; C1 on C2 equatorial; C3 on C2 axial; C6 on C7 equatorial; Br11 on C10 axial; O12 on C10 equatorial; C19 on C18 axial | 1.14 |
| 3 | C9-C10-O12-C13 -45°; C10-O12-C13-C14 -96°; C1 on C2 axial; C18 on C2 equatorial; C8 on C7 axial; C1 on C2 equatorial; C3 on C2 axial; C6 on C7 equatorial; Br11 on C10 axial; O12 on C10 equatorial; C19 on C18 axial | 1.64 |
| 4 | C9-C10-O12-C13 -54°; C10-O12-C13-C14 -16°; C1 on C2 axial; C18 on C2 equatorial; C8 on C7 axial; C1 on C2 equatorial; C3 on C2 axial; C6 on C7 equatorial; Br11 on C10 axial; O12 on C10 equatorial; C19 on C18 axial | 1.70 |